# Reaction energies, computed (isolated molecules, 298.15 K, ±0.5 kcal/mol)

{"reaction": "N#CCC=[N+]=[N-] + chlorine (ClCl) ⇌ N#CC(Cl)C=[N+]=[N-] + hydrogen chloride (Cl)", "type": "chlorination of a saturated carbon", "heat_of_reaction_kcal_per_mol": -24.4, "gibbs_energy_of_reaction_kcal_per_mol": -23.9, "log10_k": 17.5}
{"reaction": "N#CCC=[N+]=[N-] + water (O) ⇌ [N-]=[N+]=CCC(N)=O", "type": "addition of water to the C≡N bond", "heat_of_reaction_kcal_per_mol": -18.4, "gibbs_energy_of_reaction_kcal_per_mol": -7.6, "log10_k": 5.6}
{"reaction": "N#CCC=[N+]=[N-] + methane (C) ⇌ acetonitrile (CC#N) + CC=[N+]=[N-]", "type": "exchange of groups with methane", "heat_of_reaction_kcal_per_mol": -1.2, "gibbs_energy_of_reaction_kcal_per_mol": -2.7, "log10_k": 2.0}
{"reaction": "N#CCC=[N+]=[N-] + water (O) ⇌ N#CCCO + nitrogen (N#N)", "type": "exchange of diazo nitrogen for water", "heat_of_reaction_kcal_per_mol": -60.9, "gibbs_energy_of_reaction_kcal_per_mol": -59.7, "log10_k": 43.8}
{"reaction": "N#CCC=[N+]=[N-] + methane (C) ⇌ diazomethane (C=[N+]=[N-]) + CCC#N", "type": "exchange of groups with methane", "heat_of_reaction_kcal_per_mol": -0.7, "gibbs_energy_of_reaction_kcal_per_mol": -1.7, "log10_k": 1.3}
{"reaction": "[N-]=[N+]=CB(O)O + water (O) ⇌ OCB(O)O + nitrogen (N#N)", "type": "exchange of diazo nitrogen for water", "heat_of_reaction_kcal_per_mol": -47.6, "gibbs_energy_of_reaction_kcal_per_mol": -47.0, "log10_k": 34.4}
{"reaction": "[N-]=[N+]=CBr + hydrogen chloride (Cl) ⇌ [N-]=[N+]=CCl + hydrogen bromide (Br)", "type": "exchange of bromine for chlorine", "heat_of_reaction_kcal_per_mol": 2.5, "gibbs_energy_of_reaction_kcal_per_mol": 2.5, "log10_k": -1.8}
{"reaction": "[N-]=[N+]=CBr + water (O) ⇌ OCBr + nitrogen (N#N)", "type": "exchange of diazo nitrogen for water", "heat_of_reaction_kcal_per_mol": -65.6, "gibbs_energy_of_reaction_kcal_per_mol": -64.5, "log10_k": 47.3}
{"reaction": "[N-]=[N+]=CC(=O)O + methanol (CO) ⇌ COC(=O)C=[N+]=[N-] + water (O)", "type": "esterification with methanol", "heat_of_reaction_kcal_per_mol": -4.7, "gibbs_energy_of_reaction_kcal_per_mol": -3.6, "log10_k": 2.7}
{"reaction": "[N-]=[N+]=CC(=O)O + methane (C) ⇌ CC=[N+]=[N-] + formic acid (O=CO)", "type": "exchange of groups with methane", "heat_of_reaction_kcal_per_mol": 15.3, "gibbs_energy_of_reaction_kcal_per_mol": 12.5, "log10_k": -9.1}
{"reaction": "[N-]=[N+]=CC(=O)O + methane (C) ⇌ diazomethane (C=[N+]=[N-]) + acetic acid (CC(=O)O)", "type": "exchange of groups with methane", "heat_of_reaction_kcal_per_mol": 7.7, "gibbs_energy_of_reaction_kcal_per_mol": 5.6, "log10_k": -4.1}
{"reaction": "[N-]=[N+]=CC(=O)O + water (O) ⇌ O=C(O)CO + nitrogen (N#N)", "type": "exchange of diazo nitrogen for water", "heat_of_reaction_kcal_per_mol": -51.7, "gibbs_energy_of_reaction_kcal_per_mol": -51.1, "log10_k": 37.5}
{"reaction": "[N-]=[N+]=CC(=O)O ⇌ diazomethane (C=[N+]=[N-]) + carbon dioxide (O=C=O)", "type": "loss of carbon dioxide", "heat_of_reaction_kcal_per_mol": -1.4, "gibbs_energy_of_reaction_kcal_per_mol": -11.4, "log10_k": 8.4}
{"reaction": "[N-]=[N+]=CC(=O)O + methylamine (CN) ⇌ CNC(=O)C=[N+]=[N-] + water (O)", "type": "condensation of the acid with methylamine", "heat_of_reaction_kcal_per_mol": -5.5, "gibbs_energy_of_reaction_kcal_per_mol": -5.6, "log10_k": 4.1}
{"reaction": "[N-]=[N+]=CC1CCC1 + hydrogen ([H][H]) ⇌ CCC(C)C=[N+]=[N-]", "type": "opening of the four-membered ring with hydrogen", "heat_of_reaction_kcal_per_mol": -34.8, "gibbs_energy_of_reaction_kcal_per_mol": -27.4, "log10_k": 20.1}
{"reaction": "[N-]=[N+]=CC1CCC1 + chlorine (ClCl) ⇌ [N-]=[N+]=CC1(Cl)CCC1 + hydrogen chloride (Cl)", "type": "chlorination of a saturated carbon", "heat_of_reaction_kcal_per_mol": -32.7, "gibbs_energy_of_reaction_kcal_per_mol": -31.8, "log10_k": 23.3}
{"reaction": "[N-]=[N+]=CC1CCC1 + hydrogen ([H][H]) ⇌ CCCCC=[N+]=[N-]", "type": "opening of the four-membered ring with hydrogen", "heat_of_reaction_kcal_per_mol": -33.2, "gibbs_energy_of_reaction_kcal_per_mol": -26.0, "log10_k": 19.1}
{"reaction": "[N-]=[N+]=CC1CCC1 + chlorine (ClCl) ⇌ [N-]=[N+]=CC1CC(Cl)C1 + hydrogen chloride (Cl)", "type": "chlorination of a saturated carbon", "heat_of_reaction_kcal_per_mol": -31.5, "gibbs_energy_of_reaction_kcal_per_mol": -31.1, "log10_k": 22.8}
{"reaction": "[N-]=[N+]=CC1CCC1 + water (O) ⇌ hydroxymethylcyclobutane (OCC1CCC1) + nitrogen (N#N)", "type": "exchange of diazo nitrogen for water", "heat_of_reaction_kcal_per_mol": -56.3, "gibbs_energy_of_reaction_kcal_per_mol": -55.4, "log10_k": 40.6}
{"reaction": "[N-]=[N+]=CC1CCC1 + methane (C) ⇌ diazomethane (C=[N+]=[N-]) + methylcyclobutane (CC1CCC1)", "type": "exchange of groups with methane", "heat_of_reaction_kcal_per_mol": 3.7, "gibbs_energy_of_reaction_kcal_per_mol": 2.7, "log10_k": -2.0}
{"reaction": "[N-]=[N+]=CC=O + water (O) ⇌ [N-]=[N+]=CC(O)O", "type": "hydration of the carbonyl group", "heat_of_reaction_kcal_per_mol": 1.9, "gibbs_energy_of_reaction_kcal_per_mol": 12.7, "log10_k": -9.3}
{"reaction": "[N-]=[N+]=CC=O + methylamine (CN) ⇌ CN=CC=[N+]=[N-] + water (O)", "type": "imine formation with methylamine", "heat_of_reaction_kcal_per_mol": -2.4, "gibbs_energy_of_reaction_kcal_per_mol": -1.3, "log10_k": 0.9}
{"reaction": "[N-]=[N+]=CC=O + methane (C) ⇌ diazomethane (C=[N+]=[N-]) + acetaldehyde (CC=O)", "type": "exchange of groups with methane", "heat_of_reaction_kcal_per_mol": 10.2, "gibbs_energy_of_reaction_kcal_per_mol": 8.4, "log10_k": -6.2}
{"reaction": "[N-]=[N+]=CC=O + hydrogen ([H][H]) ⇌ [N-]=[N+]=CCO", "type": "hydrogenation of the C=O bond", "heat_of_reaction_kcal_per_mol": -9.3, "gibbs_energy_of_reaction_kcal_per_mol": -1.2, "log10_k": 0.9}
{"reaction": "[N-]=[N+]=CC=O + methane (C) ⇌ formaldehyde (C=O) + CC=[N+]=[N-]", "type": "exchange of groups with methane", "heat_of_reaction_kcal_per_mol": 18.7, "gibbs_energy_of_reaction_kcal_per_mol": 16.5, "log10_k": -12.1}
{"reaction": "[N-]=[N+]=CC=O + hydroxylamine (NO) ⇌ [N-]=[N+]=CC=NO + water (O)", "type": "oxime formation", "heat_of_reaction_kcal_per_mol": -10.6, "gibbs_energy_of_reaction_kcal_per_mol": -9.2, "log10_k": 6.8}
{"reaction": "[N-]=[N+]=CC=O + methanol (CO) ⇌ COC(O)C=[N+]=[N-]", "type": "addition of methanol to the carbonyl group", "heat_of_reaction_kcal_per_mol": -3.0, "gibbs_energy_of_reaction_kcal_per_mol": 9.0, "log10_k": -6.6}
{"reaction": "[N-]=[N+]=CC=O + hydrogen cyanide (C#N) ⇌ N#CC(O)C=[N+]=[N-]", "type": "addition of hydrogen cyanide to the carbonyl group", "heat_of_reaction_kcal_per_mol": -2.6, "gibbs_energy_of_reaction_kcal_per_mol": 7.6, "log10_k": -5.6}